Computed vibrations (isolated molecules, harmonic)

OB(O)[C@H]1OC[C@H]2SCC[C@@H]21, C6H11BO3S:

Frequencies (harmonic, cm-1): 53, 75, 98, 124, 183, 244, 283, 326, 387, 406, 473, 513, 538, 576, 612, 663, 694, 709, 823, 847, 862, 918, 932, 970, 987, 1016, 1034, 1059, 1072, 1098, 1122, 1145, 1170, 1190, 1215, 1226, 1279, 1281, 1294, 1316, 1331, 1360, 1375, 1406, 1432, 1463, 1493, 1508, 1531, 2994, 3009, 3035, 3046, 3056, 3076, 3113, 3120, 3134, 3781, 3855
Zero-point energy: 112.8 kcal/mol
Entropy at 298.15 K (vibrations below 60 cm^-1 counted as 60): 425.1 J/(mol K)
Rotational constants (GHz): 1.796, 0.643, 0.509

C#Cc1cccc(/C=C/CC(N)=O)c1, C12H11NO:

Frequencies (harmonic, cm-1): 17, 35, 56, 81, 106, 138, 169, 215, 247, 278, 320, 362, 376, 454, 470, 490, 533, 535, 570, 606, 628, 641, 662, 687, 700, 756, 802, 828, 886, 908, 924, 929, 967, 994, 1001, 1015, 1097, 1100, 1112, 1181, 1191, 1204, 1264, 1298, 1307, 1335, 1348, 1351, 1371, 1450, 1470, 1523, 1619, 1625, 1645, 1703, 1768, 2166, 3054, 3113, 3136, 3154, 3185, 3187, 3200, 3212, 3462, 3605, 3746
Zero-point energy: 123.8 kcal/mol
Entropy at 298.15 K (vibrations below 60 cm^-1 counted as 60): 488.6 J/(mol K)
Rotational constants (GHz): 1.772, 0.254, 0.236

C#Cc1cccc(/C=C\CC(N)=O)c1, C12H11NO:

Frequencies (harmonic, cm-1): 29, 35, 47, 92, 114, 146, 167, 193, 232, 288, 363, 416, 428, 460, 474, 486, 525, 542, 572, 617, 624, 661, 672, 710, 715, 725, 761, 821, 899, 926, 935, 939, 960, 998, 1000, 1015, 1037, 1102, 1108, 1170, 1187, 1200, 1251, 1267, 1293, 1304, 1341, 1397, 1433, 1450, 1481, 1516, 1619, 1628, 1646, 1695, 1767, 2164, 3053, 3117, 3155, 3181, 3188, 3194, 3197, 3211, 3461, 3606, 3747
Zero-point energy: 124.0 kcal/mol
Entropy at 298.15 K (vibrations below 60 cm^-1 counted as 60): 483.3 J/(mol K)
Rotational constants (GHz): 0.982, 0.475, 0.334

N#Cc1cnc(F)cn1, C5H2FN3:

Frequencies (harmonic, cm-1): 98, 152, 256, 411, 430, 455, 484, 549, 575, 658, 723, 787, 887, 930, 957, 1043, 1207, 1254, 1292, 1327, 1371, 1507, 1599, 1618, 2292, 3206, 3209
Zero-point energy: 41.9 kcal/mol
Entropy at 298.15 K (vibrations below 60 cm^-1 counted as 60): 345.0 J/(mol K)
Rotational constants (GHz): 6.049, 1.028, 0.879

CCC/C=C\N=[N+]=[N-], C5H9N3:

Frequencies (harmonic, cm-1): 24, 76, 100, 154, 210, 256, 296, 366, 511, 544, 612, 659, 740, 783, 871, 908, 946, 952, 1015, 1082, 1104, 1166, 1243, 1274, 1295, 1319, 1357, 1379, 1418, 1432, 1491, 1497, 1507, 1514, 1702, 2184, 3030, 3037, 3038, 3072, 3094, 3112, 3118, 3162, 3183
Zero-point energy: 88.4 kcal/mol
Entropy at 298.15 K (vibrations below 60 cm^-1 counted as 60): 390.0 J/(mol K)
Rotational constants (GHz): 4.747, 0.931, 0.847

OB(O)[C@]1(C[C@H]2Cc3n[nH]nc32)Cc2ncncc2O1, C11H12BN5O3:

Frequencies (harmonic, cm-1): 23, 31, 61, 66, 85, 98, 116, 148, 190, 211, 243, 278, 291, 323, 349, 421, 435, 452, 473, 507, 511, 540, 556, 574, 616, 644, 654, 676, 681, 701, 718, 750, 760, 777, 812, 850, 891, 900, 918, 926, 959, 978, 983, 1016, 1031, 1045, 1073, 1084, 1107, 1122, 1125, 1127, 1132, 1166, 1204, 1209, 1220, 1223, 1231, 1248, 1268, 1308, 1326, 1335, 1376, 1421, 1430, 1437, 1455, 1464, 1474, 1484, 1487, 1494, 1506, 1542, 1621, 1633, 3012, 3054, 3071, 3074, 3096, 3118, 3136, 3190, 3202, 3684, 3827, 3854
Zero-point energy: 152.8 kcal/mol
Entropy at 298.15 K (vibrations below 60 cm^-1 counted as 60): 545.4 J/(mol K)
Rotational constants (GHz): 0.804, 0.200, 0.182